# Enthalpies of homolysis, computed (isolated molecules, 298.15 K, ±2 kJ/mol)

## Cc1cscc1C(F)(F)F

| bond | radicals formed | enthalpy of homolysis (kJ/mol) |
| --- | --- | --- |
| C-H | [CH2]c1cscc1C(F)(F)F + [H] | 381.1 |
| C-C | [CH3] + FC(F)(F)c1[c]csc1 | 452.0 |
| C-C | Cc1[c]csc1 + F[C](F)F | 474.7 |
| C-H | Cc1[c]scc1C(F)(F)F + [H] | 494.9 |
| C-H | Cc1cs[c]c1C(F)(F)F + [H] | 498.2 |
| C-F | Cc1cscc1[C](F)F + [F] | 506.2 |

## C#Cc1cc(NN)c2c(Cl)c(NN)ccc2n1

| bond | radicals formed | enthalpy of homolysis (kJ/mol) |
| --- | --- | --- |
| N-N | C#Cc1cc(NN)c2c(Cl)c([NH])ccc2n1 + [NH2] | 214.2 |
| N-N | C#Cc1cc([NH])c2c(Cl)c(NN)ccc2n1 + [NH2] | 230.3 |
| N-H | C#Cc1cc(NN)c2c(Cl)c([N]N)ccc2n1 + [H] | 319.3 |
| N-H | C#Cc1cc([N]N)c2c(Cl)c(NN)ccc2n1 + [H] | 326.3 |
| N-H | C#Cc1cc(NN)c2c(Cl)c(N[NH])ccc2n1 + [H] | 332.8 |
| N-H | C#Cc1cc(N[NH])c2c(Cl)c(NN)ccc2n1 + [H] | 336.7 |
| C-N | C#Cc1c[c]c2c(Cl)c(NN)ccc2n1 + [NH]N | 343.0 |
| C-N | C#Cc1cc(NN)c2c(Cl)[c]ccc2n1 + [NH]N | 356.1 |
| C-Cl | C#Cc1cc(NN)c2[c]c(NN)ccc2n1 + [Cl] | 385.7 |
| C-H | C#Cc1cc(NN)c2c(Cl)c(NN)[c]cc2n1 + [H] | 470.2 |
| C-H | C#Cc1[c]c(NN)c2c(Cl)c(NN)ccc2n1 + [H] | 472.7 |
| C-H | C#Cc1cc(NN)c2c(Cl)c(NN)c[c]c2n1 + [H] | 482.2 |
| C-H | [C]#Cc1cc(NN)c2c(Cl)c(NN)ccc2n1 + [H] | 549.0 |
| C-C | [C]#C + NNc1ccc2n[c]cc(NN)c2c1Cl | 555.9 |

## Cc1ccncc1C(=O)O

| bond | radicals formed | enthalpy of homolysis (kJ/mol) |
| --- | --- | --- |
| C-H | [CH2]c1ccncc1C(=O)O + [H] | 381.6 |
| C-C | [CH3] + O=C(O)c1[c]ccnc1 | 434.8 |
| C-C | Cc1[c]cncc1 + O=[C]O | 441.0 |
| C-H | Cc1c[c]ncc1C(=O)O + [H] | 450.2 |
| C-H | Cc1ccn[c]c1C(=O)O + [H] | 451.8 |
| C-O | Cc1ccncc1[C]=O + [OH] | 453.2 |
| O-H | Cc1ccncc1C([O])=O + [H] | 457.8 |
| C-H | Cc1[c]cncc1C(=O)O + [H] | 474.6 |

## C=COC(=O)CC

| bond | radicals formed | enthalpy of homolysis (kJ/mol) |
| --- | --- | --- |
| C-O | C=C[O] + CC[C]=O | 319.2 |
| C-C | [CH2]C(=O)OC=C + [CH3] | 361.9 |
| C-H | C=COC(=O)[CH]C + [H] | 390.1 |
| C-C | C=CO[C]=O + [CH2]C | 392.6 |
| C-O | [CH]=C + CCC([O])=O | 421.4 |
| C-H | [CH2]CC(=O)OC=C + [H] | 426.4 |
| C-H | C=[C]OC(=O)CC + [H] | 471.9 |
| C-H | [CH]=COC(=O)CC + [H] | 477.4 |